# Electron affinities of radicals (calculated, isolated molecules, 298.15 K, ±2 kJ/mol)

| radical | anion | electron affinity (kJ/mol) |
| --- | --- | --- |
| CSc1cccc2c1[N]C(N(C)C)=C2 | CSc1cccc2cc(N(C)C)[n-]c12 | 225 |
| [NH]C(N)C(=O)OCC=O | [NH-]C(N)C(=O)OCC=O | 176 |
| N[C](N)C(=O)OCC=O | N[C-](N)C(=O)OCC=O | 109 |
| NC(N)C(=O)O[CH]C=O | NC(N)C(=O)O[CH-]C=O | 210 |
| N#C[CH]OC(=O)NCC(=O)O | N#C[CH-]OC(=O)NCC(=O)O | 192 |
| N#CCOC(=O)[N]CC(=O)O | N#CCOC(=O)[N-]CC(=O)O | 387 |
| N#CCOC(=O)N[CH]C(=O)O | N#CCOC(=O)N[CH-]C(=O)O | 197 |
| N#CCOC(=O)NCC([O])=O | N#CCOC(=O)NCC(=O)[O-] | 415 |
| O=C([N]CF)NCC1CC1 | O=C([N-]CF)NCC1CC1 | 271 |
| O=C([N]CC1CC1)NCF | O=C([N-]CC1CC1)NCF | 268 |